# Geometry, calculated (isolated molecules, Å, at the energy minimum)

24
C7H13NO3
O -0.964 -2.349 -2.762
C 1.228 1.040 0.770
H 0.917 1.484 3.331
H 2.044 0.131 3.090
H -1.542 0.094 -2.384
H 1.327 -1.278 -0.379
N -1.130 -2.366 -1.552
C 0.997 0.439 3.016
H 2.287 0.752 0.787
O 0.508 0.266 1.706
H 1.250 1.363 -1.316
C -0.841 1.256 -0.685
H 0.394 -0.181 3.673
C 0.638 -0.691 -0.984
C -1.605 0.079 -1.295
H 1.165 2.103 1.036
O -1.538 -3.326 -0.916
C 0.640 0.805 -0.605
C -0.811 -1.117 -0.790
H -1.030 -1.347 0.248
H -1.210 1.453 0.321
H 0.892 -0.822 -2.035
H -2.653 0.046 -1.006
H -0.963 2.166 -1.270

Structure: COC[C@@H]1CC[C@@H]([N+](=O)[O-])C1